Proton affinities, computed (isolated molecules, 298.15 K, from a machine-learned potential, ±0.5 kcal/mol):

**COOc1ccc(SC)cc1**

ion formed           atom  proton affinity (kcal/mol)
COOc1ccc([SH+]C)cc1  S     205.6

**CC(C)C(O)C(=O)OCCN**

ion formed               atom  proton affinity (kcal/mol)
CC(C)C(O)C(=O)OCC[NH3+]  N     221.9

**CC(=O)c1nc(S(C)(=O)=O)c[nH]1**

ion formed                        atom  proton affinity (kcal/mol)
CC(=O)c1[nH]cc(S(C)(=O)=O)[nH+]1  N     210.9
CC(=O)c1nc(S(C)(=O)=[OH+])c[nH]1  O     198.1
CC(=[OH+])c1nc(S(C)(=O)=O)c[nH]1  O     195.7

**O=[N+]([O-])COCC1CC1**

ion formed                atom  proton affinity (kcal/mol)
O=[N+]([O-])C[OH+]CC1CC1  O     185.0

**CC(=O)OCNC(=O)C[N+](=O)[O-]**

ion formed                       atom  proton affinity (kcal/mol)
CC(=O)OCNC(=[OH+])C[N+](=O)[O-]  O     207.6
CC(=[OH+])OCNC(=O)C[N+](=O)[O-]  O     203.6

**CN(C)CC(=O)OCCO**

ion formed           atom  proton affinity (kcal/mol)
C[NH+](C)CC(=O)OCCO  N     232.0

**C=CCSCOC**

ion formed    atom  proton affinity (kcal/mol)
C=CC[SH+]COC  S     200.1
C=CCSC[OH+]C  O     199.0

**C=CC=C(C=O)c1ccc(C(F)(F)F)cc1**

ion formed                         atom  proton affinity (kcal/mol)
C=CC=C(C=[OH+])c1ccc(C(F)(F)F)cc1  O     203.6